Enthalpies of isomers of C6H2F3NO (calculated, isolated molecules, 298.15 K, from a machine-learned potential, ±0.02 eV)

| isomer | ΔH relative to the lowest isomer listed (eV) |
| --- | --- |
| C#Cc1cc(C(F)(F)F)no1 | 2.268 |
| C#Cc1ocnc1C(F)(F)F | 1.214 |
| N#Cc1ccc(C(F)(F)F)o1 | 0.000 |